Calculated electron affinities of radicals (isolated molecules, 298.15 K, ±0.6 kcal/mol)

radical: anion | electron affinity (kcal/mol)
[NH]c1ccc(C=C(C=O)C2CC2)cc1: [NH-]c1ccc(C=C(C=O)C2CC2)cc1 | 57.9
[C]#CC1CC(=O)N(C(F)(F)F)C1: [C-]#CC1CC(=O)N(C(F)(F)F)C1 | 82.0
C#CC1[CH]C(=O)N(C(F)(F)F)C1: C#CC1[CH-]C(=O)N(C(F)(F)F)C1 | 54.8
[CH2]C(=O)Nc1ccc2ccc(N(C)C)nc2c1: [CH2-]C(=O)Nc1ccc2ccc(N(C)C)nc2c1 | 47.1
CC(=O)[N]c1ccc2ccc(N(C)C)nc2c1: CC(=O)[N-]c1ccc2ccc(N(C)C)nc2c1 | 62.7